**Tautomeric equilibria (computed, isolated molecules, 298.15 K, from a machine-learned potential, ±3 kJ/mol)**

{"tautomer_a": "C#CC(COC(C)=O)C(O)=NC=C(N)O", "tautomer_b": "C#CC(COC(C)=O)C(=O)NCC(N)=O", "delta_h_a_to_b_kj_per_mol": -130, "delta_g_a_to_b_kj_per_mol": -130}
{"tautomer_a": "C#CC(COC(=C)O)C(O)=NCC(=N)O", "tautomer_b": "C#CC(COC(C)=O)C(=O)NCC(N)=O", "delta_h_a_to_b_kj_per_mol": -221, "delta_g_a_to_b_kj_per_mol": -221}
{"tautomer_a": "C#CC(COC(C)=O)=C(O)NCC(=N)O", "tautomer_b": "C#CC(COC(C)=O)C(=O)NCC(N)=O", "delta_h_a_to_b_kj_per_mol": -103, "delta_g_a_to_b_kj_per_mol": -105}
{"tautomer_a": "C#CC(COC(=C)O)C(O)=NC=C(N)O", "tautomer_b": "C#CC(COC(C)=O)C(=O)NCC(N)=O", "delta_h_a_to_b_kj_per_mol": -240, "delta_g_a_to_b_kj_per_mol": -243}